Bond strengths of FC(F)(F)c1cccc2ccc(S)cc12, computed (gas phase, 298.15 K, machine-learned potential, ±3 kJ/mol)

bond  radicals formed                                     bond dissociation enthalpy (kJ/mol)
C-F   [F] (fluorine atom) + F[C](F)c1cccc2ccc(S)cc12      495
C-H   FC(F)(F)c1[c]ccc2ccc(S)cc12 + [H] (hydrogen atom)   476
C-H   FC(F)(F)c1c[c]cc2ccc(S)cc12 + [H] (hydrogen atom)   476
C-H   FC(F)(F)c1cccc2c[c]c(S)cc12 + [H] (hydrogen atom)   475
C-H   FC(F)(F)c1cccc2[c]cc(S)cc12 + [H] (hydrogen atom)   474
C-H   FC(F)(F)c1cc[c]c2ccc(S)cc12 + [H] (hydrogen atom)   474
C-H   FC(F)(F)c1cccc2ccc(S)[c]c12 + [H] (hydrogen atom)   473
C-C   F[C](F)F + Sc1ccc2ccc[c]c2c1                        460
C-S   FC(F)(F)c1cccc2cc[c]cc12 + [SH] (sulfanyl radical)  369
S-H   FC(F)(F)c1cccc2ccc([S])cc12 + [H] (hydrogen atom)   339